**Bonds broken and formed (calculated, isolated molecules, 298.15 K, bond dissociation enthalpies in kcal/mol, from a machine-learned potential, ±0.5 kcal/mol)**

NC(=O)c1cccnc1Cl + hydrogen chloride, Cl → NCl + O=Cc1cccnc1Cl: ΔH 48.8 kcal/mol
  broken: N-C in NC(=O)c1cccnc1Cl 99.1, Cl-H in hydrogen chloride, Cl 103.0
  formed: N-Cl in NCl 61.3, C-H in O=Cc1cccnc1Cl 92.0